Computed positions (Å) and forces (eV/Å, ±0.009), distorted molecules. Atoms in the order of the SMILES, hydrogens last

C=C(C)/C=C/CN(C)C

Energy above the relaxed shape: 5.96 eV

atom x y z Fx Fy Fz
C1 -0.60 -1.49 -3.22 1.23 -2.46 -6.76
C2 -1.10 -1.29 -2.06 5.63 0.60 3.19
C3 -2.41 -1.31 -1.63 -3.36 -2.21 1.46
C4 0.00 -0.91 -1.15 -2.40 2.27 6.59
C5 -0.13 -0.44 0.27 -7.67 -5.02 -9.46
C6 0.90 -0.27 1.09 -11.34 0.37 13.54
N7 0.47 1.17 1.90 2.98 -3.54 -1.89
C8 1.54 1.30 2.93 -6.50 2.55 1.53
C9 0.74 2.05 0.85 -1.93 5.09 -2.63
H10 -1.30 -1.90 -4.05 1.12 0.82 1.09
H11 0.53 -1.49 -3.56 -2.61 0.30 1.14
H12 -2.65 -1.97 -0.64 0.54 1.74 -2.51
H13 -2.58 -0.28 -1.50 -1.25 1.29 0.95
H14 -2.96 -1.62 -2.52 -0.73 -0.23 0.59
H15 0.97 -0.90 -1.48 2.24 -0.11 -1.24
H16 -1.29 -0.64 0.54 2.92 1.05 0.37
H17 1.69 -0.23 0.73 13.26 0.88 -5.56
H18 0.80 -0.98 2.05 0.69 1.09 -2.19
H19 2.48 1.35 2.57 3.27 -0.49 -0.89
H20 1.16 0.60 3.68 1.33 -0.31 0.32
H21 1.22 2.33 3.34 1.11 -1.23 -0.08
H22 0.38 3.08 1.21 0.83 -0.99 -0.37
H23 0.08 2.00 -0.12 0.98 -0.73 1.94
H24 1.77 2.24 0.42 -0.35 -0.72 0.86

NC(=O)C/C(O)=C/C=O

Energy above the relaxed shape: 9.49 eV

atom x y z Fx Fy Fz
N1 2.28 0.12 -0.43 6.45 3.25 -0.90
C2 1.49 0.62 -1.47 -5.40 -13.52 14.78
O3 1.56 1.41 -2.18 3.60 13.00 -12.15
C4 0.06 -0.02 -1.26 4.54 -0.60 8.02
C5 -0.74 -0.25 0.11 27.05 -17.02 -10.06
O6 0.10 -1.23 0.69 -3.17 0.11 4.85
C7 -1.56 0.41 0.37 -25.80 17.30 9.95
C8 -2.24 0.17 2.00 9.66 -3.38 -5.79
O9 -1.53 -0.47 2.73 -0.86 -0.19 1.05
H10 3.35 0.51 -0.34 -3.70 -1.17 -0.61
H11 2.16 -0.60 0.25 -1.31 -0.57 -0.21
H12 -0.55 0.34 -1.81 -6.88 5.43 -6.84
H13 0.15 -0.91 -1.62 0.79 -6.24 -2.10
H14 -0.27 -1.34 1.71 1.34 0.41 -3.63
H15 -2.16 1.09 -0.35 1.35 -0.97 1.53
H16 -3.02 0.65 2.13 -7.65 4.15 2.10

CN(/C=C/[C@@H]1CO1)CP(C)C

Energy above the relaxed shape: 0.42 eV

atom x y z Fx Fy Fz
C1 -1.00 1.93 0.84 2.35 -1.14 -1.28
N2 -1.09 0.50 0.47 -1.07 1.96 -0.72
C3 -0.20 -0.34 1.01 0.95 -1.37 -0.20
C4 0.73 -0.06 1.94 0.93 0.98 0.21
C5 1.67 -1.06 2.44 -0.25 -2.54 0.12
C6 2.40 -0.95 3.72 -0.29 -0.30 -0.89
O7 3.10 -0.85 2.46 -0.66 0.37 0.45
C8 -1.62 0.25 -0.89 -0.85 -0.97 1.26
P9 -0.57 0.85 -2.29 0.19 -0.25 0.06
C10 0.75 -0.43 -2.19 0.03 -0.30 -0.83
C11 -1.60 0.10 -3.61 -0.13 0.13 -1.69
H12 -0.02 2.37 0.47 -1.01 -0.48 0.46
H13 -1.77 2.44 0.36 -1.22 0.75 -0.54
H14 -1.04 2.05 1.89 -0.15 0.04 1.09
H15 -0.23 -1.36 0.61 -0.14 0.40 0.27
H16 0.97 0.95 2.27 -0.42 -0.02 -0.09
H17 1.39 -2.11 2.11 0.51 1.34 0.51
H18 2.60 -1.84 4.31 0.08 0.10 -0.14
H19 2.28 -0.03 4.28 0.20 0.20 0.01
H20 -2.64 0.67 -0.93 0.59 0.11 -0.17
H21 -1.79 -0.85 -0.95 0.32 0.55 -0.17
H22 1.41 -0.29 -1.34 0.15 0.26 0.16
H23 0.35 -1.46 -2.13 -0.05 0.32 -0.09
H24 1.35 -0.36 -3.12 -0.24 -0.05 0.59
H25 -2.57 0.65 -3.71 0.84 -0.43 0.12
H26 -1.06 0.18 -4.62 -0.73 -0.01 1.41
H27 -1.81 -0.97 -3.45 0.05 0.36 0.09

C=C[C@@H](Cc1ccncc1)N=O

Energy above the relaxed shape: 1.42 eV

atom x y z Fx Fy Fz
C1 0.74 2.05 1.59 -0.45 -0.18 -1.01
C2 -0.30 1.26 1.74 -1.54 -0.40 -1.09
C3 -1.38 0.96 0.67 1.33 0.14 1.81
C4 -1.30 -0.51 0.27 -2.70 -1.23 0.42
C5 -0.12 -0.82 -0.51 2.76 -1.34 -0.40
C6 1.05 -1.48 0.06 -7.05 2.00 6.24
C7 2.12 -1.67 -0.59 6.60 -1.55 -3.86
N8 2.29 -1.41 -1.94 -2.04 0.66 -0.53
C9 1.21 -0.87 -2.58 0.33 -1.01 4.32
C10 -0.02 -0.54 -1.84 3.80 -1.43 -0.64
N11 -2.70 1.15 1.31 -1.89 1.87 -1.50
O12 -3.47 1.90 0.66 2.10 -1.87 1.50
H13 0.92 2.51 0.65 0.01 0.57 -0.81
H14 1.49 2.20 2.30 0.87 0.04 1.29
H15 -0.48 0.71 2.62 0.00 -0.35 1.07
H16 -1.25 1.59 -0.18 -0.15 0.44 -0.63
H17 -1.44 -1.24 1.14 0.40 1.26 -0.83
H18 -2.21 -0.68 -0.37 0.73 0.05 0.48
H19 0.97 -1.65 1.23 0.37 0.05 -2.68
H20 3.03 -2.14 -0.11 -1.03 0.58 -0.49
H21 1.33 -0.78 -3.62 -0.12 0.44 -1.25
H22 -0.77 -0.10 -2.37 -2.31 1.25 -1.41

C#CCc1ccc(C=C)cc1

Energy above the relaxed shape: 5.26 eV

atom x y z Fx Fy Fz
C1 -1.32 3.95 -1.06 -7.71 4.43 -3.11
C2 -0.41 3.32 -0.72 3.74 -1.77 2.19
C3 0.74 2.72 -0.14 3.64 0.77 -1.23
C4 0.54 1.32 0.06 -1.11 -5.93 2.55
C5 0.93 0.33 -0.94 -3.15 -2.21 3.16
C6 0.53 -1.04 -0.87 -3.35 11.08 14.74
C7 -0.11 -1.55 0.40 0.58 1.36 -1.84
C8 -0.44 -2.93 0.69 0.45 -1.15 -1.46
C9 -0.05 -3.93 -0.10 -0.92 -2.21 -0.23
C10 -0.46 -0.69 1.39 4.95 7.77 -6.96
C11 -0.09 0.78 1.37 3.38 -6.46 -9.86
H12 -2.28 4.46 -1.44 2.53 -1.25 0.95
H13 1.08 3.08 0.86 -0.33 0.73 -1.05
H14 1.60 2.84 -0.98 -1.46 -0.04 2.15
H15 1.22 0.52 -1.89 1.36 1.59 -2.35
H16 0.67 -1.63 -1.47 2.95 -10.26 -11.41
H17 -1.05 -3.19 1.52 -0.10 0.32 0.85
H18 0.37 -3.64 -1.09 0.03 -0.95 0.96
H19 -0.35 -5.04 0.20 0.91 2.57 -1.11
H20 -0.79 -0.91 2.22 -3.77 -3.10 8.18
H21 -0.46 1.43 1.95 -2.63 4.69 4.90

C/C(=C/Cl)CC#N

Energy above the relaxed shape: 1.80 eV

atom x y z Fx Fy Fz
C1 0.13 -1.15 0.94 -0.03 0.02 0.02
C2 -0.38 0.03 0.17 0.31 -0.03 -0.16
C3 -1.69 0.22 0.03 -0.04 0.02 -0.04
Cl4 -2.40 1.54 -0.83 0.00 0.00 0.00
C5 0.64 0.97 -0.40 1.49 -1.20 -1.43
C6 1.68 0.21 -1.35 -18.64 14.35 17.07
N7 2.33 -0.30 -1.95 16.61 -12.85 -15.18
H8 -0.68 -1.76 1.31 0.00 -0.01 0.01
H9 0.77 -1.77 0.30 0.01 -0.01 -0.01
H10 0.74 -0.82 1.79 0.01 0.00 0.00
H11 -2.42 -0.45 0.46 0.00 0.00 0.02
H12 0.17 1.77 -0.97 0.16 -0.14 -0.12
H13 1.21 1.43 0.41 0.14 -0.15 -0.16